Calculated enthalpies of isomers (isolated molecules, 298.15 K)

**C13H10N2O2 (±1.1 kJ/mol)**

isomer,relative enthalpy (kJ/mol)
O=[N+]([O-])c1cccc(/C=C/c2ccncc2)c1,0
O=[N+]([O-])c1cccc(/C=C\c2ccncc2)c1,13

**C9H14O2 (±0.9 kJ/mol)**

isomer,relative enthalpy (kJ/mol)
O=C(/C=C\CCO)CC1CC1,0
O=C(/C=C/CCO)CC1CC1,2

**C12H15NO4S (±3 kJ/mol)**

isomer,relative enthalpy (kJ/mol)
CC(=O)OCNS(=O)(=O)c1cccc(C2CC2)c1,0
CC(=O)Oc1cccc(S(=O)(=O)NCC2CC2)c1,30
COC(=O)CNS(=O)(=O)c1cccc(C2CC2)c1,40